# Computed isomers (isolated molecules, 298.15 K)

## C15H19N3O (±0.013 eV)

isomer	relative enthalpy (eV)
C=CN1CCC[C@@]2(/N=N/c3ccccc3)OC[C@@H]2C1	0.269
C=CN1CCC[C@@]2(/N=N/c3ccccc3)OC[C@H]2C1	0.000

## C7H5N5O (±0.01 eV)

isomer	relative enthalpy (eV)
N#C[C@@H]1[C@H](O)[C@@H]1C#Cn1ncnn1	0.036
N#C[C@@H]1[C@@H](O)[C@@H]1C#Cn1ncnn1	0.006
N#C[C@@H]1[C@H](O)[C@H]1C#Cn1ncnn1	0.005
N#C[C@@H]1[C@@H](O)[C@H]1C#Cn1ncnn1	0.000

## C5H5BrN2O2S (±0.02 eV)

isomer	relative enthalpy (eV)
CS(=O)(=O)c1ncc(Br)cn1	0.435
CS(=O)(=O)c1nccc(Br)n1	0.338
NS(=O)(=O)c1ncccc1Br	0.023
NS(=O)(=O)c1ccncc1Br	0.000

## C10H12O4S (±0.03 eV)

isomer	relative enthalpy (eV)
COc1cc(C(=O)C[C@@H](C=O)CO)cs1	1.173
Cc1ccc(C(=O)OCS(C)(=O)=O)cc1	0.015
CC(=O)Oc1ccc(S(C)(=O)=O)c(C)c1	0.000

## C6H9NO3 (±0.009 eV)

isomer	relative enthalpy (eV)
CC(=O)OC/C=N\CC=O	0.068
CC(=O)OC/C=N/CC=O	0.000

## C12H17ClFN3SSi (±0.013 eV)

isomer	relative enthalpy (eV)
C=CC[Si@@](C)([C@@H](C#N)/N=N/[C@]1(F)CC[C@H]1Cl)[C@H]1CS1	0.004
C=CC[Si@@](C)([C@@H](C#N)/N=N/[C@]1(F)CC[C@@H]1Cl)[C@H]1CS1	0.000

## C8H8BrN (±0.009 eV)

isomer	relative enthalpy (eV)
N#CC[C@H]1C=C[C@H](Br)C=C1	0.005
N#CC[C@H]1C=C[C@@H](Br)C=C1	0.000

## C10H12FN3O2 (±0.03 eV)

isomer	relative enthalpy (eV)
C=C(C[C@@H](OC)C(C)=O)c1nnncc1F	4.226
C=C(/C=C/C=N\O)c1[nH]nc(F)c1CCO	4.218
CC(=O)C#C[C@@H](O)Cc1cnn([C@@H](N)F)c1	3.274
Cc1cc(/C=N/O)c(F)nc1OC/C=C\N	2.878
Cn1nnc2c(OCCCO)c(F)ccc21	2.558
NC(=O)CNC(=O)[C@@H](N)c1ccc(F)cc1	0.000